Calculated enthalpies of homolysis (gas phase, 298.15 K, ±0.5 kcal/mol)

Cc1coc(C=O)n1

bond: radicals formed | enthalpy of homolysis (kcal/mol)
C-C: methyl radical, [CH3] + O=Cc1n[c]co1 | 112.2
C-C: Cc1co[c]n1 + formyl radical, [CH]=O | 102.4
C-H: [CH2]c1coc(C=O)n1 + hydrogen atom, [H] | 92.1
C-H: Cc1[c]oc(C=O)n1 + hydrogen atom, [H] | 121.3
C-H: Cc1coc([C]=O)n1 + hydrogen atom, [H] | 93.1

Cc1coc(CN)n1

C-C: methyl radical, [CH3] + NCc1n[c]co1 | 111.5
C-C: Cc1co[c]n1 + [CH2]N | 104.7
C-N: [CH2]c1nc(C)co1 + amino radical, [NH2] | 73.3
C-H: [CH2]c1coc(CN)n1 + hydrogen atom, [H] | 90.8
C-H: Cc1[c]oc(CN)n1 + hydrogen atom, [H] | 121.0
C-H: Cc1coc([CH]N)n1 + hydrogen atom, [H] | 79.2
N-H: Cc1coc(C[NH])n1 + hydrogen atom, [H] | 100.8

Cc1coc(Cl)n1

C-C: methyl radical, [CH3] + Clc1n[c]co1 | 112.4
C-Cl: Cc1co[c]n1 + chlorine atom, [Cl] | 99.4
C-H: [CH2]c1coc(Cl)n1 + hydrogen atom, [H] | 91.3
C-H: Cc1[c]oc(Cl)n1 + hydrogen atom, [H] | 121.8

Cc1coc(N(C)C)n1

C-C: methyl radical, [CH3] + CN(C)c1n[c]co1 | 111.2
C-N: Cc1co[c]n1 + C[N]C | 107.6
C-N: C[N]c1nc(C)co1 + methyl radical, [CH3] | 69.3
C-H: [CH2]c1coc(N(C)C)n1 + hydrogen atom, [H] | 89.8
C-H: Cc1[c]oc(N(C)C)n1 + hydrogen atom, [H] | 121.5
C-H: [CH2]N(C)c1nc(C)co1 + hydrogen atom, [H] | 92.2

Cc1coc(O)n1

C-C: methyl radical, [CH3] + Oc1n[c]co1 | 112.1
C-O: Cc1co[c]n1 + hydroxyl radical, [OH] | 121.6
C-H: [CH2]c1coc(O)n1 + hydrogen atom, [H] | 90.2
C-H: Cc1[c]oc(O)n1 + hydrogen atom, [H] | 122.2
O-H: Cc1coc([O])n1 + hydrogen atom, [H] | 76.8

Cc1coc(S(C)(=O)=O)n1

C-C: methyl radical, [CH3] + CS(=O)(=O)c1n[c]co1 | 112.9
C-S: Cc1co[c]n1 + C[S](=O)=O | 80.8
C-S: Cc1coc([S](=O)=O)n1 + methyl radical, [CH3] | 76.1
C-H: [CH2]c1coc(S(C)(=O)=O)n1 + hydrogen atom, [H] | 91.8
C-H: Cc1[c]oc(S(C)(=O)=O)n1 + hydrogen atom, [H] | 122.1
C-H: [CH2]S(=O)(=O)c1nc(C)co1 + hydrogen atom, [H] | 105.1